## Reaction energies (calculated, isolated molecules, 298.15 K, ±0.017 to 0.05 eV)

{"reaction": "C=CC1COC(C(F)(F)F)C1 + hydrogen bromide (Br) -> FC(F)(F)C1CC(CCBr)CO1", "type": "addition of hydrogen bromide to the C=C bond", "delta_h_ev": -0.708}
{"reaction": "C#Cc1ccc2nc(Cl)[nH]c2c1 + chlorine (ClCl) -> C#Cc1cc2[nH]c(Cl)nc2cc1Cl + hydrogen chloride (Cl)", "type": "chlorination of the aromatic ring", "delta_h_ev": -1.183}
{"reaction": "CC(C)CNC(=O)CC(C)C + methane (C) -> ethane (CC) + CCCC(=O)NCC(C)C", "type": "exchange of groups with methane", "delta_h_ev": 0.208}
{"reaction": "CC(C)(C)CC(=O)Nc1cccc(C=O)c1 + chlorine (ClCl) -> CC(C)(C)C(Cl)C(=O)Nc1cccc(C=O)c1 + hydrogen chloride (Cl)", "type": "chlorination of a saturated carbon", "delta_h_ev": -1.253}
{"reaction": "CCC1(O)CC(Cl)CC1C -> CCC1(O)C=CCC1C + hydrogen chloride (Cl)", "type": "loss of hydrogen chloride", "delta_h_ev": 0.642}
{"reaction": "O=[N+]([O-])c1cnc(Cc2ccccc2)nc1 + methane (C) -> toluene (Cc1ccccc1) + Cc1ncc([N+](=O)[O-])cn1", "type": "exchange of groups with methane", "delta_h_ev": 0.103}
{"reaction": "N=CCO + methane (C) -> CC=N + methanol (CO)", "type": "exchange of groups with methane", "delta_h_ev": 0.330}
{"reaction": "COC(=O)C1CCCC1Cl -> COC(=O)C1C=CCC1 + hydrogen chloride (Cl)", "type": "loss of hydrogen chloride", "delta_h_ev": 0.603}
{"reaction": "Cc1ccc(C(C)C)cc1COC1CCCC1 + nitric acid (O[N+](=O)[O-]) -> Cc1c(COC2CCCC2)cc(C(C)C)cc1[N+](=O)[O-] + water (O)", "type": "nitration of the aromatic ring with nitric acid", "delta_h_ev": -1.235}
{"reaction": "O=C(O)CC(=O)CCc1ccccc1 + chlorine (ClCl) -> O=C(O)CC(=O)CC(Cl)c1ccccc1 + hydrogen chloride (Cl)", "type": "chlorination of a saturated carbon", "delta_h_ev": -1.258}
{"reaction": "COC(=O)CC=Cc1cccc(C(C)C)c1 + chlorine (ClCl) -> COC(=O)CC=Cc1cccc(C(C)C)c1Cl + hydrogen chloride (Cl)", "type": "chlorination of the aromatic ring", "delta_h_ev": -1.229}
{"reaction": "CCCC(O)CF -> CCCC(=O)CF + hydrogen ([H][H])", "type": "loss of hydrogen from the alcohol", "delta_h_ev": 0.738}